Computed bond lengths and angles (isolated molecules, atoms numbered as in the SMILES, hydrogens last)

NC[C@@H]1CC[C@H](C=O)[C@@H](Cl)C1:

bond: length (Å)
- N1-C2: 1.461
- C2-C3: 1.522
- C3-C4: 1.526
- C4-C5: 1.525
- C5-C6: 1.532
- C6-C7: 1.511
- C7=O8: 1.206
- C6-C9: 1.523
- C9-Cl10: 1.806
- C9-C11: 1.519
- C11-C3: 1.525
- N1-H12: 1.012
- N1-H13: 1.010
- C2-H14: 1.093
- C2-H15: 1.097
- C3-H16: 1.097
- C4-H17: 1.096
- C4-H18: 1.092
- C5-H19: 1.092
- C5-H20: 1.091
- C6-H21: 1.096
- C7-H22: 1.107
- C9-H23: 1.086
- C11-H24: 1.088
- C11-H25: 1.094

angle: value (degrees)
- N1-C2-C3: 110.9
- C2-C3-C4: 110.9
- C2-C3-C11: 111.3
- C4-C3-C11: 110.0
- C3-C4-C5: 111.3
- C4-C5-C6: 111.5
- C5-C6-C7: 110.0
- C5-C6-C9: 112.5
- C7-C6-C9: 111.4
- C6-C7-O8: 125.5
- C6-C9-Cl10: 108.5
- C6-C9-C11: 112.8
- Cl10-C9-C11: 110.0
- C9-C11-C3: 113.0

NN[C@@H](CC[C@@H]1CCC[C@@H]1S(N)(=O)=O)c1cnncn1:

bond: length (Å)
- N1-N2: 1.431
- N2-C3: 1.455
- C3-C4: 1.524
- C4-C5: 1.525
- C5-C6: 1.537
- C6-C7: 1.534
- C7-C8: 1.534
- C8-C9: 1.546
- C9-C10: 1.538
- C10-S11: 1.773
- S11-N12: 1.642
- S11=O13: 1.431
- S11=O14: 1.430
- C3-C15: 1.512
- C15:C16: 1.399
- C16:N17: 1.325
- N17:N18: 1.335
- N18:C19: 1.326
- C19:N20: 1.339
- C10-C6: 1.541
- N20:C15: 1.327
- N1-H21: 1.010
- N1-H22: 1.014
- N2-H23: 1.015
- C3-H24: 1.092
- C4-H25: 1.091
- C4-H26: 1.091
- C5-H27: 1.092
- C5-H28: 1.094
- C6-H29: 1.090
- C7-H30: 1.092
- C7-H31: 1.089
- C8-H32: 1.088
- C8-H33: 1.090
- C9-H34: 1.087
- C9-H35: 1.089
- C10-H36: 1.094
- N12-H37: 1.013
- N12-H38: 1.010
- C16-H39: 1.081
- C19-H40: 1.082

angle: value (degrees)
- N1-N2-C3: 110.2
- N2-C3-C4: 108.3
- N2-C3-C15: 111.8
- C4-C3-C15: 111.7
- C3-C4-C5: 113.7
- C4-C5-C6: 113.0
- C5-C6-C7: 111.2
- C5-C6-C10: 116.1
- C7-C6-C10: 98.7
- C6-C7-C8: 104.1
- C7-C8-C9: 105.1
- C8-C9-C10: 104.4
- C9-C10-S11: 113.8
- C9-C10-C6: 105.9

NN[C@@H](CC[C@H]1CCC[C@@H]1S(N)(=O)=O)c1cnncn1:

bond: length (Å)
- N1-N2: 1.424
- N2-C3: 1.451
- C3-C4: 1.538
- C4-C5: 1.530
- C5-C6: 1.525
- C6-C7: 1.531
- C7-C8: 1.526
- C8-C9: 1.531
- C9-C10: 1.542
- C10-S11: 1.777
- S11-N12: 1.638
- S11=O13: 1.436
- S11=O14: 1.429
- C3-C15: 1.515
- C15:C16: 1.403
- C16:N17: 1.326
- N17:N18: 1.335
- N18:C19: 1.328
- C19:N20: 1.337
- C10-C6: 1.543
- N20:C15: 1.326
- N1-H21: 1.016
- N1-H22: 1.011
- N2-H23: 1.012
- C3-H24: 1.093
- C4-H25: 1.090
- C4-H26: 1.091
- C5-H27: 1.094
- C5-H28: 1.091
- C6-H29: 1.091
- C7-H30: 1.090
- C7-H31: 1.094
- C8-H32: 1.088
- C8-H33: 1.091
- C9-H34: 1.088
- C9-H35: 1.090
- C10-H36: 1.092
- N12-H37: 1.014
- N12-H38: 1.009
- C16-H39: 1.080
- C19-H40: 1.081

angle: value (degrees)
- N1-N2-C3: 115.0
- N2-C3-C4: 110.4
- N2-C3-C15: 114.7
- C4-C3-C15: 111.1
- C3-C4-C5: 115.8
- C4-C5-C6: 115.3
- C5-C6-C7: 115.7
- C5-C6-C10: 112.7
- C7-C6-C10: 103.8
- C6-C7-C8: 103.2
- C7-C8-C9: 103.3
- C8-C9-C10: 104.6
- C9-C10-S11: 113.2
- C9-C10-C6: 107.1